Heats of reaction (computed, gas phase, 298.15 K, from a machine-learned potential, ±1.8 kJ/mol)

| reaction | type | heat of reaction (kJ/mol) |
| --- | --- | --- |
| CSCF + ClCl ⇌ FCSCCl + Cl | chlorination of a saturated carbon | -112 |